Enthalpies of homolysis (computed, isolated molecules, 298.15 K, some bonds left out, from a machine-learned potential, ±0.5 kcal/mol)

Oc1ccccc1Cc1ccccc1

bond: radicals formed; enthalpy of homolysis (kcal/mol)
C-H: Oc1[c]cccc1Cc1ccccc1 + [H]; 114.1
C-H: Oc1cc[c]cc1Cc1ccccc1 + [H]; 113.5
C-H: Oc1ccccc1Cc1cc[c]cc1 + [H]; 113.0
C-O: [OH] + [c]1ccccc1Cc1ccccc1; 112.9
C-H: Oc1c[c]ccc1Cc1ccccc1 + [H]; 112.8
C-H: Oc1ccccc1Cc1[c]cccc1 + [H]; 112.6
C-H: Oc1ccccc1Cc1c[c]ccc1 + [H]; 112.6
C-H: Oc1ccc[c]c1Cc1ccccc1 + [H]; 112.4
C-C: Oc1[c]cccc1 + [CH2]c1ccccc1; 92.6
C-C: [CH2]c1ccccc1O + [c]1ccccc1; 91.9
O-H: [O]c1ccccc1Cc1ccccc1 + [H]; 86.6
C-H: Oc1ccccc1[CH]c1ccccc1 + [H]; 84.4

C=NOC(=O)CB(O)O

B-O: C=NOC(=O)C[B]O + [OH]; 153.6
O-H: C=NOC(=O)CB([O])O + [H]; 120.0
C-H: [CH]=NOC(=O)CB(O)O + [H]; 107.1
C-B: [CH2]C(=O)ON=C + O[B]O; 105.2
C-H: C=NOC(=O)[CH]B(O)O + [H]; 93.9
C-C: C=NO[C]=O + [CH2]B(O)O; 92.2
C-O: C=N[O] + O=[C]CB(O)O; 73.5
N-O: C=[N] + [O]C(=O)CB(O)O; 51.0

N#Cc1ccc(C2OC2c2ccco2)cc1

C-C: [C]#N + [c]1ccc(C2OC2c2ccco2)cc1; 133.9
C-H: N#Cc1ccc(C2OC2c2[c]cco2)cc1 + [H]; 120.3
C-H: N#Cc1ccc(C2OC2c2c[c]co2)cc1 + [H]; 120.2
C-H: N#Cc1ccc(C2OC2c2cc[c]o2)cc1 + [H]; 120.1
C-C: N#Cc1ccc(C2[CH]O2)cc1 + [c]1ccco1; 117.5
C-H: N#Cc1[c]cc(C2OC2c2ccco2)cc1 + [H]; 114.5
C-H: N#Cc1c[c]c(C2OC2c2ccco2)cc1 + [H]; 113.7
C-C: N#Cc1cc[c]cc1 + [CH]1OC1c1ccco1; 110.6
C-H: N#Cc1ccc(C2O[C]2c2ccco2)cc1 + [H]; 97.2
C-H: N#Cc1ccc([C]2OC2c2ccco2)cc1 + [H]; 95.1

CC(C)(C)C(N)C(=O)OCC(F)(F)F

C-F: CC(C)(C)C(N)C(=O)OC[C](F)F + [F]; 127.0
C-H: [CH2]C(C)(C)C(N)C(=O)OCC(F)(F)F + [H]; 102.2
N-H: CC(C)(C)C([NH])C(=O)OCC(F)(F)F + [H]; 101.1
C-H: CC(C)(C)C(N)C(=O)O[CH]C(F)(F)F + [H]; 99.6
C-O: CC(C)(C)C(N)[C]=O + [O]CC(F)(F)F; 98.9
C-C: [CH2]OC(=O)C(N)C(C)(C)C + F[C](F)F; 96.3
C-C: CC(C)(C)[CH]N + O=[C]OCC(F)(F)F; 88.0
C-C: [CH3] + C[C](C)C(N)C(=O)OCC(F)(F)F; 87.1
C-N: CC(C)(C)[CH]C(=O)OCC(F)(F)F + [NH2]; 80.2
C-H: CC(C)(C)[C](N)C(=O)OCC(F)(F)F + [H]; 80.0
C-C: C[C](C)C + N[CH]C(=O)OCC(F)(F)F; 66.4

N#CNC(=O)NB(O)O

B-O: N#CNC(=O)N[B]O + [OH]; 151.6
B-N: N#CNC([NH])=O + O[B]O; 139.9
O-H: N#CNC(=O)NB([O])O + [H]; 121.8
N-H: N#CNC(=O)[N]B(O)O + [H]; 120.4
C-N: [C]#N + [NH]C(=O)NB(O)O; 117.7
C-N: N#CN[C]=O + [NH]B(O)O; 117.2
N-H: N#C[N]C(=O)NB(O)O + [H]; 101.4
C-N: N#C[NH] + O=[C]NB(O)O; 86.6

CC(C)(C)C=CO

C-H: CC(C)(C)[C]=CO + [H]; 109.6
C-H: CC(C)(C)C=[C]O + [H]; 108.7
C-O: [CH]=CC(C)(C)C + [OH]; 108.0
C-H: [CH2]C(C)(C)C=CO + [H]; 101.1
C-C: C[C](C)C + [CH]=CO; 98.3
O-H: CC(C)(C)C=C[O] + [H]; 82.7
C-C: [CH3] + C[C](C)C=CO; 73.3